Calculated conformers of C=C(C)N(C(=O)O)[N+](=O)[O-] (gas phase, atoms numbered as in the SMILES, hydrogens last, machine-learned potential, ±0.1 kcal/mol):

conformer  shape                                                                                                energy above the lowest (kcal/mol)
1          C1-C2-N4-C5 -98°; C2-N4-C5-O6 6°; N4-C5-O7-H16 3°; C2-N4-N8-O9 178°; hydrogen bond O7-H···O9 1.66 Å  0.00
2          C1-C2-N4-C5 112°; C2-N4-C5-O6 -18°; N4-C5-O7-H16 -180°; C2-N4-N8-O9 -15°                             4.16
3          C1-C2-N4-C5 -116°; C2-N4-C5-O6 -151°; N4-C5-O7-H16 -179°; C2-N4-N8-O9 -167°                          4.17
4          C1-C2-N4-C5 -91°; C2-N4-C5-O6 -8°; N4-C5-O7-H16 -179°; C2-N4-N8-O9 154°                              4.51
5          C1-C2-N4-C5 50°; C2-N4-C5-O6 -148°; N4-C5-O7-H16 -178°; C2-N4-N8-O9 13°                              4.71